**Length of the C=O bond by substituent (computed, isolated molecules)**

| substituent | molecule | length of the C=O bond (Å) |
| --- | --- | --- |
| carbamoyl | CCCC(=O)CC(N)=O | 1.215 |
| ethynyl | C#CCC(=O)CCC | 1.209 |
| trifluoromethyl | CCCC(=O)CC(F)(F)F | 1.209 |
| 4-cyanophenyl | CCCC(=O)Cc1ccc(C#N)cc1 | 1.210 |
| amino | CCCC(=O)CN | 1.211 |
| methoxycarbonyl | CCCC(=O)CC(=O)OC | 1.209 |
| cyano | CCCC(=O)CC#N | 1.206 |
| H | CCCC(C)=O | 1.211 |
| nitro | CCCC(=O)C[N+](=O)[O-] | 1.206 |
| ethyl | CCCC(=O)CCC | 1.212 |
| mercapto | CCCC(=O)CS | 1.211 |
| vinyl | C=CCC(=O)CCC | 1.211 |